**Computed tautomers (isolated molecules, 298.15 K, from a machine-learned potential, ±2 kJ/mol)**

tautomer A	tautomer B	ΔH (A to B) (kJ/mol)	ΔG (A to B) (kJ/mol)	B at equilibrium (%)
O=C(CC(F)(F)F)Nc1cccc(Br)c1	OC(CC(F)(F)F)=Nc1cccc(Br)c1	45	46	<1
O=C(CC(F)(F)F)Nc1cccc(Br)c1	OC(=CC(F)(F)F)Nc1cccc(Br)c1	84	85	<1
O=C(NCCl)OCBr	OC(=NCCl)OCBr	79	80	<1
CC(=O)OCCCCCC1CC1	C=C(O)OCCCCCC1CC1	110	113	<1
CC(C=O)c1ccc([N+](=O)[O-])cc1	CC(=CO)c1ccc([N+](=O)[O-])cc1	21	23	<1